# Computed acidities (isolated molecules, 298.15 K, ±1.8 kJ/mol)

## CC1CCN(N)C1

| ion formed | atom | deprotonation enthalpy (kJ/mol) |
| --- | --- | --- |
| CC1CCN([NH-])C1 | N | 1638.1 |

## CC1CCN(O)C1

| ion formed | atom | deprotonation enthalpy (kJ/mol) |
| --- | --- | --- |
| CC1CCN([O-])C1 | O | 1570.0 |